**Calculated conformers (isolated molecules, atoms numbered as in the SMILES, hydrogens last, ±0.1 kcal/mol)**

CCNC(=O)[C@H]1[C@H](Br)CCO[C@H]1C(C)(C)C

conformer: shape | ΔE (kcal/mol)
1: C1-C2-N3-C4 -179°; C2-N3-C4-O5 11°; N3-C4-C6-C7 -76°; O11-C12-C13-C14 57°; C4 on C6 axial; Br8 on C7 axial; C13 on C12 equatorial; hydrogen bond N3-H···O11 2.04 Å | 0.00
2: C1-C2-N3-C4 -81°; C2-N3-C4-O5 8°; N3-C4-C6-C7 -76°; O11-C12-C13-C14 -64°; C4 on C6 axial; Br8 on C7 axial; C13 on C12 equatorial; hydrogen bond N3-H···O11 2.04 Å | 0.04
3: C1-C2-N3-C4 -179°; C2-N3-C4-O5 9°; N3-C4-C6-C7 -56°; O11-C12-C13-C14 176°; hydrogen bond N3-H···O11 2.26 Å | 6.63
4: C1-C2-N3-C4 -81°; C2-N3-C4-O5 0°; N3-C4-C6-C7 121°; O11-C12-C13-C14 -63° | 7.78
5: C1-C2-N3-C4 -131°; C2-N3-C4-O5 -2°; N3-C4-C6-C7 122°; O11-C12-C13-C14 56° | 8.18

CCNC(=O)[C@H]1[C@@H](Br)CCO[C@@H]1C(C)(C)C

1: C1-C2-N3-C4 79°; C2-N3-C4-O5 9°; N3-C4-C6-C7 107°; O11-C12-C13-C14 176° | 0.00
2: C1-C2-N3-C4 -81°; C2-N3-C4-O5 -1°; N3-C4-C6-C7 -67°; O11-C12-C13-C14 171°; C4 on C6 equatorial; Br8 on C7 axial; C13 on C12 equatorial | 0.13
3: C1-C2-N3-C4 169°; C2-N3-C4-O5 0°; N3-C4-C6-C7 -66°; O11-C12-C13-C14 -68°; C4 on C6 equatorial; Br8 on C7 axial; C13 on C12 equatorial | 0.46
4: C1-C2-N3-C4 -84°; C2-N3-C4-O5 5°; N3-C4-C6-C7 107°; O11-C12-C13-C14 58° | 0.50
5: C1-C2-N3-C4 -177°; C2-N3-C4-O5 10°; N3-C4-C6-C7 103°; O11-C12-C13-C14 57° | 0.61

CCNC(=O)[C@@H]1[C@@H](Br)CCO[C@H]1C(C)(C)C

1: C1-C2-N3-C4 -79°; C2-N3-C4-O5 -8°; N3-C4-C6-C7 -116°; O11-C12-C13-C14 -171°; C4 on C6 equatorial; Br8 on C7 equatorial; C13 on C12 equatorial | 0.00
2: C1-C2-N3-C4 84°; C2-N3-C4-O5 -6°; N3-C4-C6-C7 -114°; O11-C12-C13-C14 -172°; C4 on C6 equatorial; Br8 on C7 equatorial; C13 on C12 equatorial | 0.38
3: C1-C2-N3-C4 179°; C2-N3-C4-O5 -7°; N3-C4-C6-C7 -115°; O11-C12-C13-C14 65°; C4 on C6 equatorial; Br8 on C7 equatorial; C13 on C12 equatorial | 0.58
4: C1-C2-N3-C4 176°; C2-N3-C4-O5 -178°; N3-C4-C6-C7 -115°; O11-C12-C13-C14 59°; C4 on C6 equatorial; Br8 on C7 equatorial; C13 on C12 equatorial | 3.37

CO[C@H]1C[C@H](CS[C@H]2CNCC[C@H](C=O)C2)[C@H]([Si](C)(C)C)[C@H]1O

1: C1-O2-C3-C4 81°; C4-C5-C6-S7 64°; C5-C6-S7-C8 98°; C6-S7-C8-C9 166°; C12-C13-C14-O15 -137°; hydrogen bond O23-H···O2 2.09 Å | 0.00
2: C1-O2-C3-C4 167°; C4-C5-C6-S7 59°; C5-C6-S7-C8 60°; C6-S7-C8-C9 53°; C12-C13-C14-O15 -123°; hydrogen bond O23-H···O2 2.03 Å | 1.01
3: C1-O2-C3-C4 71°; C4-C5-C6-S7 56°; C5-C6-S7-C8 51°; C6-S7-C8-C9 63°; C12-C13-C14-O15 -137°; hydrogen bond O23-H···O2 2.05 Å | 2.76
4: C1-O2-C3-C4 167°; C4-C5-C6-S7 67°; C5-C6-S7-C8 -93°; C6-S7-C8-C9 157°; C12-C13-C14-O15 -140°; hydrogen bond O23-H···O2 2.00 Å | 3.27
5: C1-O2-C3-C4 73°; C4-C5-C6-S7 72°; C5-C6-S7-C8 -85°; C6-S7-C8-C9 165°; C12-C13-C14-O15 1°; hydrogen bond O23-H···O2 2.05 Å | 3.58

CO[C@H]1C[C@H](CS[C@H]2CNCC[C@@H](C=O)C2)[C@@H]([Si](C)(C)C)[C@@H]1O

1: C1-O2-C3-C4 165°; C4-C5-C6-S7 61°; C5-C6-S7-C8 64°; C6-S7-C8-C9 -92°; C12-C13-C14-O15 3° | 0.00
2: C1-O2-C3-C4 74°; C4-C5-C6-S7 68°; C5-C6-S7-C8 75°; C6-S7-C8-C9 76°; C12-C13-C14-O15 124° | 0.11
3: C1-O2-C3-C4 78°; C4-C5-C6-S7 170°; C5-C6-S7-C8 101°; C6-S7-C8-C9 69°; C12-C13-C14-O15 -3° | 1.56
4: C1-O2-C3-C4 72°; C4-C5-C6-S7 67°; C5-C6-S7-C8 75°; C6-S7-C8-C9 69°; C12-C13-C14-O15 -7° | 2.09
5: C1-O2-C3-C4 74°; C4-C5-C6-S7 -48°; C5-C6-S7-C8 -81°; C6-S7-C8-C9 102°; C12-C13-C14-O15 135° | 2.26

COCCC(=O)OP(=O)(O)O

1: C1-O2-C3-C4 174°; O2-C3-C4-C5 -56°; C3-C4-C5-O6 128°; C4-C5-O7-P8 -177°; C5-O7-P8-O9 -165°; hydrogen bond O11-H···O6 1.89 Å | 0.00
2: C1-O2-C3-C4 -175°; O2-C3-C4-C5 68°; C3-C4-C5-O6 29°; C4-C5-O7-P8 -170°; C5-O7-P8-O9 -167°; hydrogen bond O11-H···O6 1.87 Å | 0.29
3: C1-O2-C3-C4 -169°; O2-C3-C4-C5 56°; C3-C4-C5-O6 -124°; C4-C5-O7-P8 -164°; C5-O7-P8-O9 86°; hydrogen bond O10-H···O6 1.87 Å | 0.53
4: C1-O2-C3-C4 179°; O2-C3-C4-C5 179°; C3-C4-C5-O6 0°; C4-C5-O7-P8 -173°; C5-O7-P8-O9 -167°; hydrogen bond O11-H···O6 1.89 Å | 0.68
5: C1-O2-C3-C4 -178°; O2-C3-C4-C5 58°; C3-C4-C5-O6 -137°; C4-C5-O7-P8 167°; C5-O7-P8-O9 -81°; hydrogen bond O11-H···O6 1.97 Å | 1.60